Calculated reaction enthalpies from bond strengths (gas phase, 298.15 K, bond dissociation enthalpies in kJ/mol, ±2 kJ/mol)

CN(C)NC(=S)NCF + chloromethane, CCl → CCF + CN(C)NC(=S)NCl; broken C-N in CN(C)NC(=S)NCF 365.0, C-Cl in chloromethane, CCl 349.7; formed C-C in CCF 388.2, N-Cl in CN(C)NC(=S)NCl 202.3; ΔH 714.7 - 590.5 = 124.2 kJ/mol